# Tautomers (calculated, isolated molecules, 298.15 K, ±1.2 kJ/mol)

| tautomer A | tautomer B | ΔH (A to B) (kJ/mol) | ΔG (A to B) (kJ/mol) |
| --- | --- | --- | --- |
| OC=CC(F)F | O=CCC(F)F | -30 | -31 |